Geometry and vibrations of O=C(/C=C\c1ccc(C(F)(F)F)cc1)OCCO, C12H11F3O3, computed (isolated molecules, Å, at the energy minimum)

Frequencies (harmonic, cm-1): 9, 27, 34, 61, 85, 108, 130, 150, 157, 195, 243, 252, 288, 323, 363, 364, 393, 403, 414, 468, 498, 534, 583, 585, 596, 612, 644, 669, 743, 763, 778, 817, 833, 853, 863, 885, 916, 935, 980, 996, 1004, 1036, 1080, 1090, 1105, 1133, 1134, 1176, 1180, 1207, 1211, 1241, 1260, 1300, 1318, 1332, 1348, 1360, 1376, 1413, 1429, 1447, 1458, 1493, 1515, 1558, 1620, 1664, 1679, 1764, 3015, 3078, 3097, 3142, 3153, 3184, 3195, 3200, 3207, 3217, 3799
Zero-point energy: 135.5 kcal/mol
Entropy at 298.15 K (vibrations below 60 cm^-1 counted as 60): 544.9 J/(mol K)
Rotational constants (GHz): 0.752, 0.234, 0.197

29
C12H11F3O3
C 2.52 -0.34 -0.38
C -2.23 1.64 -1.07
H 2.80 2.12 0.77
C 1.57 0.38 0.34
O -2.71 0.68 1.13
F 2.13 -4.42 -0.77
H -2.77 2.56 -0.89
H 3.09 -2.25 -1.17
H -2.25 1.40 -2.13
H -2.83 1.61 1.32
F 0.63 -4.46 0.77
H -0.27 0.24 1.47
C 1.25 -2.35 -0.08
H -2.27 -0.43 -0.50
O -0.84 1.84 -0.75
C 1.03 -3.81 -0.34
H 3.39 0.17 -0.77
C -0.59 2.67 0.27
H -0.54 -2.17 1.10
H 1.15 3.80 0.83
C 0.47 -0.29 0.88
C 2.36 -1.70 -0.60
C 0.86 2.80 0.56
C -2.81 0.49 -0.27
C 0.31 -1.65 0.67
H -3.85 0.36 -0.58
C 1.78 1.82 0.56
O -1.44 3.29 0.87
F 0.08 -4.01 -1.26